Acidities of CSC(=O)CCc1ccccc1, calculated (gas phase, 298.15 K, machine-learned potential, ±0.5 kcal/mol)

ion formed: atom; deprotonation enthalpy (kcal/mol)
- CSC(=O)[CH-]Cc1ccccc1: C; 357.5